Computed enthalpies of isomers (isolated molecules, 298.15 K):

**C8H9F3N2 (±0.02 eV)**

isomer: enthalpy above the lowest of these (eV)
- Nc1cccc(NCC(F)(F)F)c1: 0.000
- N[C@@H](CC(F)(F)F)c1ccncc1: 0.096
- NCNc1cccc(C(F)(F)F)c1: 0.139

**C10H12ClNO6S2 (±0.04 eV)**

- C[C@@H](C(=O)O)c1cc(Cl)c(S(N)(=O)=O)c(S(C)(=O)=O)c1: 0.000
- CS(=O)(=O)c1cc(C=O)c(CCO)c(Cl)c1S(N)(=O)=O: 1.114

**C9H10F3NO (±0.03 eV)**

- N[C@@](O)(CC(F)F)c1ccc(F)cc1: 0.000
- NCCOc1cccc(C(F)(F)F)c1: 0.214
- C=C[C@@H](CC#N)OC/C=C/C(F)(F)F: 1.679

**C9H8F2O (±0.01 eV)**

- FC(F)[C@@H]1O[C@H]1c1ccccc1: 0.000
- FC(F)[C@@H]1O[C@@H]1c1ccccc1: 0.012

**C12H24N2O2 (±0.011 eV)**

- CN(C)[C@@]1(CN)O[C@@H](O)C[C@@H]2CCCC[C@@H]21: 0.000
- CN(C)[C@@]1(CN)O[C@@H](O)C[C@H]2CCCC[C@@H]21: 0.037
- CN(C)[C@@]1(CN)O[C@@H](O)C[C@H]2CCCC[C@H]21: 0.225
- CN(C)[C@@]1(CN)O[C@@H](O)C[C@@H]2CCCC[C@H]21: 0.324

**C4H7NO2 (±0.007 eV)**

- O=C[C@@H]1C[N@@]1CO: 0.000
- O=C[C@@H]1C[N@]1CO: 0.032

**C14H22N2OS2 (±0.013 eV)**

- CC(=O)Nc1ncc(CS[C@@H]2CCC[C@H]2C(C)C)s1: 0.000
- CC(=O)Nc1ncc(CS[C@@H]2CCC[C@@H]2C(C)C)s1: 0.035

**C7H9BrO2 (±0.02 eV)**

- C#CC[C@@H](CBr)OC(C)=O: 0.000
- C#CC[C@@H](Br)COC(C)=O: 0.056
- C=C[C@@H](C=O)OC/C=C\Br: 0.908